Computed conformers (isolated molecules, atoms numbered as in the SMILES, hydrogens last, ±0.1 kcal/mol)

**CC(C)(NO)N1CCC1**

conformer	shape	energy above the lowest (kcal/mol)
1	C1-C2-N4-O5 -174°; C2-N4-O5-H17 36°; C1-C2-N6-C7 41°; hydrogen bond O5-H···N6 2.05 Å	0.00
2	C1-C2-N4-O5 56°; C2-N4-O5-H17 124°; C1-C2-N6-C7 -56°	0.42
3	C1-C2-N4-O5 57°; C2-N4-O5-H17 123°; C1-C2-N6-C7 177°	0.86
4	C1-C2-N4-O5 44°; C2-N4-O5-H17 128°; C1-C2-N6-C7 -170°	0.92
5	C1-C2-N4-O5 -45°; C2-N4-O5-H17 -88°; C1-C2-N6-C7 -166°	1.46

**CC(C)(NO)O[C@H]1CCCCO1**

conformer	shape	energy above the lowest (kcal/mol)
1	C1-C2-N4-O5 -48°; C2-N4-O5-H20 -88°; C1-C2-O6-C7 163°; C2-O6-C7-C8 150°; O6 on C7 equatorial; hydrogen bond O5-H···O12 1.92 Å	0.00
2	C1-C2-N4-O5 175°; C2-N4-O5-H20 124°; C1-C2-O6-C7 157°; C2-O6-C7-C8 154°; O6 on C7 equatorial	2.39
3	C1-C2-N4-O5 -173°; C2-N4-O5-H20 45°; C1-C2-O6-C7 -82°; C2-O6-C7-C8 153°; O6 on C7 equatorial; hydrogen bond O5-H···O6 2.12 Å	2.71
4	C1-C2-N4-O5 -172°; C2-N4-O5-H20 -93°; C1-C2-O6-C7 -79°; C2-O6-C7-C8 150°; hydrogen bond O5-H···O12 1.95 Å	3.16
5	C1-C2-N4-O5 -72°; C2-N4-O5-H20 126°; C1-C2-O6-C7 -73°; C2-O6-C7-C8 146°; O6 on C7 equatorial	3.76